Electron affinities of radicals, calculated (gas phase, 298.15 K, from a machine-learned potential, ±0.4 kcal/mol):

radical	anion	electron affinity (kcal/mol)
CC(C)C1CC1[NH]	CC(C)C1CC1[NH-]	17.3